# Calculated conformers of FC(F)(F)OC[P@@H]C(F)(F)F (isolated molecules, atoms numbered as in the SMILES, hydrogens last, ±0.1 kcal/mol)

conformer	shape	relative energy (kcal/mol)
1	F1-C2-O5-C6 179°; C2-O5-C6-P7 176°; O5-C6-P7-C8 -63°; C6-P7-C8-F9 58°	0.00
2	F1-C2-O5-C6 60°; C2-O5-C6-P7 177°; O5-C6-P7-C8 89°; C6-P7-C8-F9 -76°	0.12
3	F1-C2-O5-C6 62°; C2-O5-C6-P7 -176°; O5-C6-P7-C8 -176°; C6-P7-C8-F9 -72°	0.44
4	F1-C2-O5-C6 -58°; C2-O5-C6-P7 84°; O5-C6-P7-C8 162°; C6-P7-C8-F9 168°	0.45

14
FC(F)(F)OC[P@@H]C(F)(F)F conformer 1, 0.00 kcal/mol
F -2.767 -0.804 -1.113
C -1.478 -1.047 -1.226
F -1.031 -0.471 -2.345
F -1.304 -2.364 -1.377
O -0.864 -0.574 -0.128
C 0.551 -0.796 -0.099
P 1.337 -0.019 1.369
C 0.931 1.773 0.998
F -0.361 2.063 0.860
F 1.405 2.543 1.987
F 1.546 2.146 -0.135
H 1.020 -0.388 -0.995
H 0.756 -1.866 -0.054
H 0.259 -0.196 2.258

14
FC(F)(F)OC[P@@H]C(F)(F)F conformer 2, 0.12 kcal/mol
F 0.930 1.341 -2.132
C 0.536 0.076 -2.304
F 1.476 -0.573 -2.959
F -0.563 0.117 -3.065
O 0.322 -0.556 -1.138
C -0.686 0.044 -0.313
P -0.856 -1.036 1.176
C 0.441 -0.211 2.252
F 1.670 -0.558 1.860
F 0.394 1.129 2.254
F 0.287 -0.612 3.520
H -0.406 1.063 -0.058
H -1.644 0.046 -0.834
H -1.900 -0.272 1.740

14
FC(F)(F)OC[P@@H]C(F)(F)F conformer 3, 0.44 kcal/mol
F -0.045 2.750 -1.266
C -1.092 1.922 -1.313
F -1.753 2.141 -2.431
F -1.880 2.238 -0.282
O -0.719 0.630 -1.293
C -0.012 0.231 -0.110
P 0.479 -1.528 -0.425
C 1.223 -1.800 1.272
F 2.381 -1.133 1.384
F 0.449 -1.406 2.294
F 1.483 -3.099 1.454
H -0.652 0.337 0.762
H 0.888 0.833 0.014
H -0.749 -2.116 -0.061

14
FC(F)(F)OC[P@@H]C(F)(F)F conformer 4, 0.45 kcal/mol
F 1.201 -2.135 -0.430
C 2.122 -1.190 -0.177
F 2.508 -0.715 -1.364
F 3.155 -1.758 0.405
O 1.652 -0.232 0.632
C 0.483 0.447 0.152
P -1.071 -0.493 0.580
C -2.206 0.973 0.316
F -3.482 0.577 0.299
F -2.066 1.856 1.316
F -1.985 1.648 -0.824
H 0.462 1.386 0.699
H 0.577 0.662 -0.909
H -1.349 -1.026 -0.694